Computed conformers (gas phase, atoms numbered as in the SMILES, hydrogens last, ±0.4 kJ/mol)

CCc1nc(CC[C@](S)(c2nnon2)[C@H](Br)P(C)C)cn1B(O)O:

| conformer | shape | relative energy (kJ/mol) |
| --- | --- | --- |
| 1 | C1-C2-C3-N4 -96°; N4-C5-C6-C7 62°; C5-C6-C7-C8 -180°; C6-C7-C8-S9 64°; C7-C8-S9-H34 -89° | 0.00 |
| 2 | C1-C2-C3-N4 -96°; N4-C5-C6-C7 -38°; C5-C6-C7-C8 -84°; C6-C7-C8-S9 55°; C7-C8-S9-H34 44° | 1.41 |
| 3 | C1-C2-C3-N4 -98°; N4-C5-C6-C7 -64°; C5-C6-C7-C8 172°; C6-C7-C8-S9 -66°; C7-C8-S9-H34 -172° | 9.61 |
| 4 | C1-C2-C3-N4 5°; N4-C5-C6-C7 -130°; C5-C6-C7-C8 61°; C6-C7-C8-S9 46°; C7-C8-S9-H34 53° | 14.65 |
| 5 | C1-C2-C3-N4 -98°; N4-C5-C6-C7 -129°; C5-C6-C7-C8 78°; C6-C7-C8-S9 -48°; C7-C8-S9-H34 -43° | 27.56 |

CCc1nc(CCO)cnc1C=O:

| conformer | shape | relative energy (kJ/mol) |
| --- | --- | --- |
| 1 | C1-C2-C3-N4 -92°; N4-C5-C6-C7 -38°; C5-C6-C7-O8 71°; C6-C7-O8-H23 -55°; N10-C11-C12-O13 173°; hydrogen bond O8-H···N4 2.06 Å | 0.00 |
| 2 | C1-C2-C3-N4 0°; N4-C5-C6-C7 -36°; C5-C6-C7-O8 71°; C6-C7-O8-H23 -55°; N10-C11-C12-O13 -180°; hydrogen bond O8-H···N4 2.05 Å | 1.15 |
| 3 | C1-C2-C3-N4 -94°; N4-C5-C6-C7 -75°; C5-C6-C7-O8 -65°; C6-C7-O8-H23 173°; N10-C11-C12-O13 174° | 6.82 |
| 4 | C1-C2-C3-N4 93°; N4-C5-C6-C7 -80°; C5-C6-C7-O8 -65°; C6-C7-O8-H23 174°; N10-C11-C12-O13 -174° | 6.97 |

CCc1nc(CCO)ncc1Br:

| conformer | shape | relative energy (kJ/mol) |
| --- | --- | --- |
| 1 | C1-C2-C3-N4 -93°; N4-C5-C6-C7 -23°; C5-C6-C7-O8 69°; C6-C7-O8-H22 -60°; hydrogen bond O8-H···N4 2.08 Å | 0.00 |
| 2 | C1-C2-C3-N4 -3°; N4-C5-C6-C7 -30°; C5-C6-C7-O8 70°; C6-C7-O8-H22 -57°; hydrogen bond O8-H···N4 2.05 Å | 0.00 |
| 3 | C1-C2-C3-N4 -93°; N4-C5-C6-C7 159°; C5-C6-C7-O8 68°; C6-C7-O8-H22 -61°; hydrogen bond O8-H···N9 2.09 Å | 0.26 |
| 4 | C1-C2-C3-N4 91°; N4-C5-C6-C7 158°; C5-C6-C7-O8 68°; C6-C7-O8-H22 -61°; hydrogen bond O8-H···N9 2.09 Å | 0.30 |

CCc1nc(CO)cnc1CCc1cnc2ccccc2n1:

| conformer | shape | relative energy (kJ/mol) |
| --- | --- | --- |
| 1 | C1-C2-C3-N4 -90°; N4-C5-C6-O7 4°; C5-C6-O7-H30 -4°; N9-C10-C11-C12 24°; C10-C11-C12-C13 59°; hydrogen bond O7-H···N4 2.00 Å | 0.00 |
| 2 | C1-C2-C3-N4 -92°; N4-C5-C6-O7 3°; C5-C6-O7-H30 -4°; N9-C10-C11-C12 -73°; C10-C11-C12-C13 -64°; hydrogen bond O7-H···N4 2.00 Å | 0.33 |
| 3 | C1-C2-C3-N4 -86°; N4-C5-C6-O7 5°; C5-C6-O7-H30 -5°; N9-C10-C11-C12 -85°; C10-C11-C12-C13 180°; hydrogen bond O7-H···N4 2.00 Å | 5.87 |
| 4 | C1-C2-C3-N4 -3°; N4-C5-C6-O7 6°; C5-C6-O7-H30 -7°; N9-C10-C11-C12 -94°; C10-C11-C12-C13 50°; hydrogen bond O7-H···N4 1.99 Å | 7.19 |
| 5 | C1-C2-C3-N4 0°; N4-C5-C6-O7 3°; C5-C6-O7-H30 -3°; N9-C10-C11-C12 -91°; C10-C11-C12-C13 61°; hydrogen bond O7-H···N4 1.99 Å | 9.41 |

CCc1nc(F)nn1C:

| conformer | shape | relative energy (kJ/mol) |
| --- | --- | --- |
| 1 | C1-C2-C3-N4 -97° | 0.00 |
| 2 | C1-C2-C3-N4 -1° | 0.15 |

CCc1nc(N(C/C=N/O)[C@H](N)CC(=O)n2ncnn2)cn1CO:

| conformer | shape | relative energy (kJ/mol) |
| --- | --- | --- |
| 1 | C1-C2-C3-N4 -94°; N4-C5-N6-C7 -18°; C5-N6-C7-C8 -76°; N6-C7-C8-N9 -113°; C8-N9-O10-H33 180° | 0.00 |
| 2 | C1-C2-C3-N4 -94°; N4-C5-N6-C7 -19°; C5-N6-C7-C8 -74°; N6-C7-C8-N9 -114°; C8-N9-O10-H33 179° | 1.83 |
| 3 | C1-C2-C3-N4 -95°; N4-C5-N6-C7 -4°; C5-N6-C7-C8 -78°; N6-C7-C8-N9 -115°; C8-N9-O10-H33 -177° | 2.31 |
| 4 | C1-C2-C3-N4 -90°; N4-C5-N6-C7 -147°; C5-N6-C7-C8 -114°; N6-C7-C8-N9 -121°; C8-N9-O10-H33 180° | 8.47 |
| 5 | C1-C2-C3-N4 -4°; N4-C5-N6-C7 26°; C5-N6-C7-C8 72°; N6-C7-C8-N9 113°; C8-N9-O10-H33 -179° | 10.43 |